**Computed reaction energies (gas phase, 298.15 K, machine-learned potential, ±0.03 eV)**

| reaction | type | reaction enthalpy (eV) | Gibbs energy of reaction (eV) |
| --- | --- | --- | --- |
| N=C(O)Cc1ccc(N)cc1 + hydrogen, [H][H] = Nc1ccc(CC(N)O)cc1 | hydrogenation of the C=N bond | -0.563 | -0.174 |
| N=C(O)Cc1ccc(N)cc1 + chlorine, ClCl = N=C(O)C(Cl)c1ccc(N)cc1 + hydrogen chloride, Cl | chlorination of a saturated carbon | -1.144 | -1.110 |
| N=C(O)Cc1ccc(N)cc1 + methane, C = CCc1ccc(N)cc1 + N=CO | exchange of groups with methane | 0.415 | 0.324 |
| N=C(O)Cc1ccc(N)cc1 + chlorine, ClCl = N=C(O)Cc1ccc(N)cc1Cl + hydrogen chloride, Cl | chlorination of the aromatic ring | -1.285 | -1.250 |